Bond dissociation enthalpies of COCCOP(=O)(O)O (computed, gas phase, 298.15 K, machine-learned potential, ±0.5 kcal/mol)

| bond | radicals formed | bond dissociation enthalpy (kcal/mol) |
| --- | --- | --- |
| O-P | COCCO[P](=O)O + hydroxyl radical, [OH] | 125.5 |
| O-P | COCC[O] + O=[P](O)O | 117.0 |
| O-H | COCCOP([O])(=O)O + hydrogen atom, [H] | 116.6 |
| C-H | COC[CH]OP(=O)(O)O + hydrogen atom, [H] | 99.6 |
| C-H | [CH2]OCCOP(=O)(O)O + hydrogen atom, [H] | 99.0 |
| C-O | [CH2]COC + [O]P(=O)(O)O | 97.7 |
| C-H | CO[CH]COP(=O)(O)O + hydrogen atom, [H] | 96.8 |
| C-C | [CH2]OC + [CH2]OP(=O)(O)O | 91.4 |
| C-O | methoxy radical, C[O] + [CH2]COP(=O)(O)O | 90.4 |
| C-O | methyl radical, [CH3] + [O]CCOP(=O)(O)O | 86.9 |